Conformers (calculated, gas phase, atoms numbered as in the SMILES, hydrogens last, from a machine-learned potential, ±0.1 kcal/mol)

CC(=O)CC[C@@](N)(C#N)N(C)C:

conformer: shape | relative energy (kcal/mol)
1: C1-C2-C4-C5 -163°; C2-C4-C5-C6 64°; C4-C5-C6-N7 -96°; C5-C6-N7-H20 42°; C5-C6-N10-C11 -177°; hydrogen bond N7-H···O3 2.03 Å | 0.00
2: C1-C2-C4-C5 -179°; C2-C4-C5-C6 -177°; C4-C5-C6-N7 -54°; C5-C6-N7-H20 167°; C5-C6-N10-C11 -53° | 0.12
3: C1-C2-C4-C5 138°; C2-C4-C5-C6 -79°; C4-C5-C6-N7 -179°; C5-C6-N7-H20 75°; C5-C6-N10-C11 -164° | 0.85
4: C1-C2-C4-C5 179°; C2-C4-C5-C6 -179°; C4-C5-C6-N7 66°; C5-C6-N7-H20 49°; C5-C6-N10-C11 -61° | 0.90
5: C1-C2-C4-C5 -179°; C2-C4-C5-C6 -174°; C4-C5-C6-N7 -63°; C5-C6-N7-H20 -179°; C5-C6-N10-C11 58° | 1.17

CC(=O)C/C=C/CCCO:

1: C1-C2-C4-C5 172°; C2-C4-C5-C6 108°; C5-C6-C7-C8 111°; C6-C7-C8-C9 -46°; C7-C8-C9-O10 -54°; hydrogen bond O10-H···O3 2.13 Å | 0.00
2: C1-C2-C4-C5 77°; C2-C4-C5-C6 109°; C5-C6-C7-C8 117°; C6-C7-C8-C9 -61°; C7-C8-C9-O10 -60° | 2.32
3: C1-C2-C4-C5 -88°; C2-C4-C5-C6 114°; C5-C6-C7-C8 118°; C6-C7-C8-C9 177°; C7-C8-C9-O10 -63° | 2.39
4: C1-C2-C4-C5 -166°; C2-C4-C5-C6 128°; C5-C6-C7-C8 -120°; C6-C7-C8-C9 55°; C7-C8-C9-O10 56° | 2.43
5: C1-C2-C4-C5 -78°; C2-C4-C5-C6 114°; C5-C6-C7-C8 -114°; C6-C7-C8-C9 67°; C7-C8-C9-O10 61° | 2.62

CC(=O)C/C=C\CCCO:

1: C1-C2-C4-C5 -80°; C2-C4-C5-C6 -117°; C5-C6-C7-C8 107°; C6-C7-C8-C9 -65°; C7-C8-C9-O10 -60°; hydrogen bond O10-H···O3 1.93 Å | 0.00
2: C1-C2-C4-C5 171°; C2-C4-C5-C6 -101°; C5-C6-C7-C8 109°; C6-C7-C8-C9 -61°; C7-C8-C9-O10 -61° | 1.68
3: C1-C2-C4-C5 164°; C2-C4-C5-C6 88°; C5-C6-C7-C8 -129°; C6-C7-C8-C9 69°; C7-C8-C9-O10 -69°; hydrogen bond O10-H···O3 1.99 Å | 1.77
4: C1-C2-C4-C5 74°; C2-C4-C5-C6 86°; C5-C6-C7-C8 -95°; C6-C7-C8-C9 162°; C7-C8-C9-O10 -57°; hydrogen bond O10-H···O3 2.06 Å | 1.83
5: C1-C2-C4-C5 -174°; C2-C4-C5-C6 115°; C5-C6-C7-C8 107°; C6-C7-C8-C9 -67°; C7-C8-C9-O10 -62° | 4.01

C=CN1C[C@@H]1[S@@](C)=O:

1: C1-C2-N3-C4 152°; C4-C5-S6-C7 -126° | 0.00
2: C1-C2-N3-C4 -154°; C4-C5-S6-C7 -140° | 1.30
3: C1-C2-N3-C4 147°; C4-C5-S6-C7 91° | 1.48
4: C1-C2-N3-C4 -44°; C4-C5-S6-C7 -147° | 1.82

C=C[C@@H](CO)C[C@@H](C=C)c1cccs1:

1: C1-C2-C3-C4 106°; C2-C3-C4-O5 -63°; C3-C4-O5-H21 49°; C2-C3-C6-C7 62°; C3-C6-C7-C8 62° | 0.00
2: C1-C2-C3-C4 102°; C2-C3-C4-O5 -60°; C3-C4-O5-H21 48°; C2-C3-C6-C7 86°; C3-C6-C7-C8 179° | 0.52
3: C1-C2-C3-C4 106°; C2-C3-C4-O5 -60°; C3-C4-O5-H21 47°; C2-C3-C6-C7 175°; C3-C6-C7-C8 176° | 0.63
4: C1-C2-C3-C4 123°; C2-C3-C4-O5 -178°; C3-C4-O5-H21 -91°; C2-C3-C6-C7 -46°; C3-C6-C7-C8 174° | 1.64
5: C1-C2-C3-C4 122°; C2-C3-C4-O5 63°; C3-C4-O5-H21 -179°; C2-C3-C6-C7 67°; C3-C6-C7-C8 70° | 1.96

CCC[C@@H](Cl)c1ccc(C)cc1:

1: C1-C2-C3-C4 -180°; C2-C3-C4-Cl5 176°; C3-C4-C6-C7 -60° | 0.00
2: C1-C2-C3-C4 -180°; C2-C3-C4-Cl5 64°; C3-C4-C6-C7 119° | 0.27
3: C1-C2-C3-C4 -62°; C2-C3-C4-Cl5 179°; C3-C4-C6-C7 120° | 0.32
4: C1-C2-C3-C4 59°; C2-C3-C4-Cl5 58°; C3-C4-C6-C7 -65° | 0.39
5: C1-C2-C3-C4 179°; C2-C3-C4-Cl5 -64°; C3-C4-C6-C7 -90° | 0.90